## Enthalpies of isomers (calculated, gas phase, 298.15 K)

### C10H16N3O3PS (±0.012 eV)

isomer,ΔH relative to the lowest isomer listed (eV)
CN/C(=N\O)c1ccc(S(N)(=O)=O)c(P(C)C)c1,0.000
CN/C(=N/O)c1ccc(S(N)(=O)=O)c(P(C)C)c1,0.118

### C5H8O3S (±0.008 eV)

isomer,ΔH relative to the lowest isomer listed (eV)
COC(=O)/C=C/[S@](C)=O,0.000
COC(=O)/C=C\[S@](C)=O,0.101

### C20H33N (±0.013 eV)

isomer,ΔH relative to the lowest isomer listed (eV)
C#C[C@]1(CC[C@H]2CCCC[C@@H]2N(C)C)CCCC[C@@H]1C=C,0.000
C#C[C@]1(CC[C@H]2CCCC[C@H]2N(C)C)CCCC[C@H]1C=C,0.080
C#C[C@]1(CC[C@H]2CCCC[C@@H]2N(C)C)CCCC[C@H]1C=C,0.112
C#C[C@]1(CC[C@H]2CCCC[C@H]2N(C)C)CCCC[C@@H]1C=C,0.318

### C4H6BrNO2 (±0.016 eV)

isomer,ΔH relative to the lowest isomer listed (eV)
N[C@H]1C[C@H](Br)C(=O)O1,0.000
N[C@H]1C[C@H](Br)OC1=O,0.190
CN(C)C(=O)C(=O)Br,0.542
C=CCN(Br)C(=O)O,1.352

### C6H9N3O2 (±0.02 eV)

isomer,ΔH relative to the lowest isomer listed (eV)
CC(=O)Nc1cn(CO)cn1,0.000
CC(C)n1ncc(C(=O)O)n1,0.433
CC(=O)Nc1c[nH]c(NO)c1,1.744
CCOCC(=O)c1c[nH]nn1,1.916

### C13H20F3N3O2S (±0.014 eV)

isomer,ΔH relative to the lowest isomer listed (eV)
CN(C)[C@H](CCC[C@H]1CNCS1)c1nc(OC(F)(F)F)co1,0.000
CN(C)[C@H](CCC[C@@H]1CNCS1)c1nc(OC(F)(F)F)co1,0.014